**Reaction enthalpies from bond strengths, calculated (isolated molecules, 298.15 K, bond dissociation enthalpies in kcal/mol, from a machine-learned potential, ±0.5 kcal/mol)**

OCc1cccc(Br)c1 + N -> NCc1cccc(Br)c1 + O; broken C-O in OCc1cccc(Br)c1 81.3, N-H in N 107.2; formed C-N in NCc1cccc(Br)c1 73.3, O-H in O 118.6; ΔH 188.5 - 191.9 = -3.4 kcal/mol